## Effects of one substituent, computed (isolated molecules, 298.15 K, ±0.6 kcal/mol)

### Bond dissociation enthalpy

substituent	molecule	product	bond dissociation enthalpy (kcal/mol)
benzyl	C#CCC#CCCc1ccccc1	[C]#CCC#C + [CH2]Cc1ccccc1	126.2
methyl	C#CCC#CCC	[C]#CCC#C + [CH2]C	124.6
bromo	C#CCC#CCBr	[C]#CCC#C + [CH2]Br	122.2
acetoxy	C#CCC#CCOC(C)=O	[C]#CCC#C + [CH2]OC(C)=O	121.4
ethynyl	C#CCC#CCC#C	C#C[CH2] + [C]#CCC#C	111.0

substituent	molecule	product	bond dissociation enthalpy (kcal/mol)
carbamoyl	CN(C)c1cccc(CC(N)=O)c1	CN(C)c1[c]c(CC(N)=O)ccc1 + [H]	111.4
chloromethyl	CN(C)c1cccc(CCCl)c1	CN(C)c1[c]c(CCCl)ccc1 + [H]	111.2
cyclopropyl	CN(C)c1cccc(CC2CC2)c1	CN(C)c1[c]c(CC2CC2)ccc1 + [H]	110.8
allyl	C=CCCc1cccc(N(C)C)c1	C=CCCc1[c]c(N(C)C)ccc1 + [H]	111.1
propargyl	C#CCCc1cccc(N(C)C)c1	C#CCCc1[c]c(N(C)C)ccc1 + [H]	111.2

### Deprotonation enthalpy

substituent	molecule	product	deprotonation enthalpy (kcal/mol)
acetoxy	CC(=O)OCC(=O)COS(C)(=O)=O	CC(=O)O[CH-]C(=O)COS(C)(=O)=O	343.0
tert-butyl	CC(C)(C)CC(=O)COS(C)(=O)=O	CC(C)(C)[CH-]C(=O)COS(C)(=O)=O	346.8
methyl	CCC(=O)COS(C)(=O)=O	C[CH-]C(=O)COS(C)(=O)=O	348.0
H	CC(=O)COS(C)(=O)=O	[CH2-]C(=O)COS(C)(=O)=O	349.1
methylsulfonyl	CS(=O)(=O)CC(=O)COS(C)(=O)=O	CS(=O)(=O)[CH-]C(=O)COS(C)(=O)=O	326.4